Vibrations (computed, gas phase, harmonic):

**CC(=O)C[C@](N)(O)Br, C4H8BrNO2**

Harmonic vibrations (cm^-1): 36, 90, 155, 196, 222, 296, 298, 306, 347, 400, 480, 511, 565, 648, 723, 830, 874, 890, 936, 998, 1049, 1141, 1166, 1221, 1247, 1309, 1366, 1405, 1449, 1470, 1479, 1484, 1654, 1761, 3022, 3043, 3114, 3135, 3169, 3485, 3581, 3584
Zero-point energy: 329.8 kJ/mol
Entropy at 298.15 K (vibrations below 60 cm^-1 counted as 60): 401.6 J/(mol K)
Rotational constants (GHz): 1.892, 1.041, 0.863

**C#C[C@H]1NC(=O)[C@H]1N(C)C, C7H10N2O**

Harmonic vibrations (cm^-1): 61, 90, 123, 178, 207, 248, 252, 281, 333, 363, 395, 440, 501, 524, 602, 646, 672, 704, 791, 817, 941, 963, 993, 1068, 1073, 1126, 1131, 1174, 1197, 1203, 1248, 1294, 1323, 1357, 1383, 1386, 1445, 1475, 1496, 1500, 1511, 1521, 1857, 2177, 2940, 2943, 2950, 3079, 3088, 3094, 3135, 3158, 3462, 3620
Zero-point energy: 427.9 kJ/mol
Entropy at 298.15 K (vibrations below 60 cm^-1 counted as 60): 414.3 J/(mol K)
Rotational constants (GHz): 1.590, 1.393, 0.854